Computed conformers (gas phase, atoms numbered as in the SMILES, hydrogens last, machine-learned potential, ±0.1 kcal/mol)

Cc1nsc(/C=C\c2cc(N)ccn2)n1:

conformer,shape,ΔE (kcal/mol)
1,S4-C5-C6-C7 -1°; C6-C7-C8-C9 -54°; C9-C10-N11-H22 160°,0.00
2,S4-C5-C6-C7 178°; C6-C7-C8-C9 4°; C9-C10-N11-H22 -23°,0.55
3,S4-C5-C6-C7 -40°; C6-C7-C8-C9 -42°; C9-C10-N11-H22 24°,0.64
4,S4-C5-C6-C7 41°; C6-C7-C8-C9 42°; C9-C10-N11-H22 21°,0.86

C#C[C@H]1CC[C@@H]1S(C)(=O)=O:

conformer,shape,ΔE (kcal/mol)
1,C5-C6-S7-C8 -172°,0.00
2,C5-C6-S7-C8 69°,1.65
3,C5-C6-S7-C8 -58°,3.57

CN(C)CNC(=O)[C@H](N)Cc1ccccc1:

conformer,shape,ΔE (kcal/mol)
1,C1-N2-C4-N5 -63°; N2-C4-N5-C6 -101°; C4-N5-C6-O7 1°; N5-C6-C8-N9 -15°; C6-C8-N9-H27 -85°; hydrogen bond N5-H···N9 2.12 Å,0.00
2,C1-N2-C4-N5 70°; N2-C4-N5-C6 -117°; C4-N5-C6-O7 -3°; N5-C6-C8-N9 -13°; C6-C8-N9-H27 158°; hydrogen bond N5-H···N9 2.12 Å,0.82
3,C1-N2-C4-N5 -168°; N2-C4-N5-C6 -107°; C4-N5-C6-O7 -2°; N5-C6-C8-N9 -18°; C6-C8-N9-H27 164°,2.46
4,C1-N2-C4-N5 -70°; N2-C4-N5-C6 -89°; C4-N5-C6-O7 -8°; N5-C6-C8-N9 16°; C6-C8-N9-H27 80°,3.08
5,C1-N2-C4-N5 65°; N2-C4-N5-C6 175°; C4-N5-C6-O7 -13°; N5-C6-C8-N9 18°; C6-C8-N9-H27 -172°,3.58

CCc1ccc(-c2ccccc2)[nH]1:

conformer,shape,ΔE (kcal/mol)
1,C1-C2-C3-C4 1°; C5-C6-C7-C8 -156°,0.00
2,C1-C2-C3-C4 -107°; C5-C6-C7-C8 158°,0.06
3,C1-C2-C3-C4 -108°; C5-C6-C7-C8 -158°,0.07